# Calculated conformers (isolated molecules, atoms numbered as in the SMILES, hydrogens last, ±0.1 kcal/mol)

## O=C(CCF)/N=C\Oc1ccccc1

conformer,shape,ΔE (kcal/mol)
1,O1-C2-C3-C4 1°; C2-C3-C4-F5 -180°; O1-C2-N6-C7 92°; N6-C7-O8-C9 -169°; C7-O8-C9-C10 49°,0.00
2,O1-C2-C3-C4 -169°; C2-C3-C4-F5 64°; O1-C2-N6-C7 83°; N6-C7-O8-C9 165°; C7-O8-C9-C10 130°,0.36
3,O1-C2-C3-C4 21°; C2-C3-C4-F5 74°; O1-C2-N6-C7 -91°; N6-C7-O8-C9 -170°; C7-O8-C9-C10 48°,0.60
4,O1-C2-C3-C4 152°; C2-C3-C4-F5 -61°; O1-C2-N6-C7 -76°; N6-C7-O8-C9 -180°; C7-O8-C9-C10 -54°,0.68
5,O1-C2-C3-C4 20°; C2-C3-C4-F5 73°; O1-C2-N6-C7 89°; N6-C7-O8-C9 -167°; C7-O8-C9-C10 47°,0.68

## O=C(CCF)/N=C/c1ccc(C(F)(F)F)cc1

conformer,shape,ΔE (kcal/mol)
1,O1-C2-C3-C4 138°; C2-C3-C4-F5 -57°; O1-C2-N6-C7 -53°; N6-C7-C8-C9 178°; C10-C11-C12-F13 109°,0.00
2,O1-C2-C3-C4 28°; C2-C3-C4-F5 70°; O1-C2-N6-C7 -47°; N6-C7-C8-C9 0°; C10-C11-C12-F13 47°,0.01
3,O1-C2-C3-C4 -135°; C2-C3-C4-F5 57°; O1-C2-N6-C7 50°; N6-C7-C8-C9 1°; C10-C11-C12-F13 146°,0.05
4,O1-C2-C3-C4 -28°; C2-C3-C4-F5 -70°; O1-C2-N6-C7 47°; N6-C7-C8-C9 180°; C10-C11-C12-F13 44°,0.08
5,O1-C2-C3-C4 -5°; C2-C3-C4-F5 -179°; O1-C2-N6-C7 42°; N6-C7-C8-C9 -1°; C10-C11-C12-F13 40°,0.17

## O=C(CCF)/N=C\c1ccc(C(F)(F)F)cc1

conformer,shape,ΔE (kcal/mol)
1,O1-C2-C3-C4 -22°; C2-C3-C4-F5 -71°; O1-C2-N6-C7 91°; N6-C7-C8-C9 -5°; C10-C11-C12-F13 179°,0.00
2,O1-C2-C3-C4 24°; C2-C3-C4-F5 70°; O1-C2-N6-C7 -89°; N6-C7-C8-C9 -175°; C10-C11-C12-F13 -56°,0.04
3,O1-C2-C3-C4 -22°; C2-C3-C4-F5 -71°; O1-C2-N6-C7 96°; N6-C7-C8-C9 167°; C10-C11-C12-F13 72°,0.04
4,O1-C2-C3-C4 -3°; C2-C3-C4-F5 -179°; O1-C2-N6-C7 96°; N6-C7-C8-C9 -25°; C10-C11-C12-F13 17°,0.99
5,O1-C2-C3-C4 1°; C2-C3-C4-F5 -178°; O1-C2-N6-C7 97°; N6-C7-C8-C9 -27°; C10-C11-C12-F13 -105°,1.01